## Molecules in contact, calculated (isolated molecules, best geometry found, against the relaxed molecules far apart, ±0.4 kJ/mol)

pair: interaction energy (kJ/mol)
C=C/C=C/CC with CC: -8
FCCCCCl with COC=O: -15
CN with S: -18
C=CC[N+](=O)[O-] with COC=O: -19
NC(N)=[NH2+] with CC(C)(C)C: -30
CCO with C1CCOC1: -30
CSCP(C)C with O=c1cc[nH]c(=O)[nH]1: -38
O=CCC=S with Oc1ccccc1: -38
[SiH3][C@@H]1CCN1 with CC(N)=O: -39
C[C@@](N)(O)C=O with CC(N)=O: -46
NC(N)=[NH2+] with CBr: -46
O=C1CC[C@@H]1O with NC=O: -59

24
C=C/C=C/CC and CC, interaction energy -8 kJ/mol
C -2.596 -2.288 -0.442
C -1.389 -1.826 -0.788
C -0.434 -1.277 0.158
C 0.763 -0.788 -0.190
C 1.754 -0.202 0.762
C 3.093 -0.934 0.727
H -2.920 -2.278 0.590
H -3.281 -2.684 -1.176
H -1.086 -1.846 -1.829
H -0.734 -1.256 1.202
H 1.050 -0.814 -1.238
H 1.340 -0.222 1.772
H 1.916 0.850 0.509
H 3.528 -0.898 -0.272
H 2.966 -1.981 0.997
H 3.804 -0.486 1.419
C -0.982 2.232 -1.024
C -0.963 2.503 0.474
H 0.008 1.956 -1.386
H -1.657 1.413 -1.265
H -1.306 3.112 -1.579
H -1.950 2.785 0.836
H -0.276 3.311 0.721
H -0.648 1.617 1.024

22
FCCCCCl and COC=O, interaction energy -15 kJ/mol
F -0.208 1.230 1.666
C -0.679 1.567 0.393
C 0.483 1.808 -0.536
C 1.336 0.563 -0.732
C 2.448 0.752 -1.740
Cl 3.651 1.960 -1.187
H -1.293 0.734 0.050
H -1.292 2.460 0.508
H 1.089 2.630 -0.155
H 0.071 2.128 -1.498
H 1.763 0.252 0.222
H 0.703 -0.255 -1.086
H 2.069 1.116 -2.692
H 3.000 -0.168 -1.903
C -1.685 -1.657 2.016
O -1.800 -2.873 1.257
C -1.607 -2.734 -0.049
O -1.362 -1.702 -0.617
H -0.697 -1.224 1.894
H -2.431 -0.939 1.686
H -1.858 -1.942 3.046
H -1.703 -3.704 -0.543

10
CN and S, interaction energy -18 kJ/mol
C -0.791 -0.812 -0.575
N -0.780 0.028 0.623
H 0.035 -1.518 -0.520
H -1.715 -1.376 -0.724
H -0.627 -0.186 -1.449
H -0.933 -0.534 1.449
H -1.533 0.701 0.588
S 2.422 0.961 -0.258
H 1.206 0.769 0.295
H 2.717 1.967 0.571